Effects of one substituent (computed, isolated molecules, 298.15 K, machine-learned potential, ±2 kJ/mol):

Bond dissociation enthalpy

| substituent | molecule | product | bond dissociation enthalpy (kJ/mol) |
| --- | --- | --- | --- |
| formyl | C#Cc1cccc(C(=O)NCC=O)c1 | C#Cc1cccc(C(=O)N[CH]C=O)c1 + [H] | 334.1 |
| ethynyl | C#CCNC(=O)c1cccc(C#C)c1 | C#C[CH]NC(=O)c1cccc(C#C)c1 + [H] | 343.4 |
| phenyl | C#Cc1cccc(C(=O)NCc2ccccc2)c1 | C#Cc1cccc(C(=O)N[CH]c2ccccc2)c1 + [H] | 343.5 |
| carboxy | C#Cc1cccc(C(=O)NCC(=O)O)c1 | C#Cc1cccc(C(=O)N[CH]C(=O)O)c1 + [H] | 350.5 |
| methoxycarbonyl | C#Cc1cccc(C(=O)NCC(=O)OC)c1 | C#Cc1cccc(C(=O)N[CH]C(=O)OC)c1 + [H] | 352.0 |
| cyano | C#Cc1cccc(C(=O)NCC#N)c1 | C#Cc1cccc(C(=O)N[CH]C#N)c1 + [H] | 353.0 |
| carbamoyl | C#Cc1cccc(C(=O)NCC(N)=O)c1 | C#Cc1cccc(C(=O)N[CH]C(N)=O)c1 + [H] | 353.7 |
| methylthio | C#Cc1cccc(C(=O)NCSC)c1 | C#Cc1cccc(C(=O)N[CH]SC)c1 + [H] | 382.8 |
| aminomethyl | C#Cc1cccc(C(=O)NCCN)c1 | C#Cc1cccc(C(=O)N[CH]CN)c1 + [H] | 384.2 |
| cyclopropyl | C#Cc1cccc(C(=O)NCC2CC2)c1 | C#Cc1cccc(C(=O)N[CH]C2CC2)c1 + [H] | 384.3 |
| mercapto | C#Cc1cccc(C(=O)NCS)c1 | C#Cc1cccc(C(=O)N[CH]S)c1 + [H] | 384.8 |
| dimethylamino | C#Cc1cccc(C(=O)NCN(C)C)c1 | C#Cc1cccc(C(=O)N[CH]N(C)C)c1 + [H] | 386.9 |
| ethyl | C#Cc1cccc(C(=O)NCCC)c1 | C#Cc1cccc(C(=O)N[CH]CC)c1 + [H] | 388.6 |
| methylsulfonyl | C#Cc1cccc(C(=O)NCS(C)(=O)=O)c1 | C#Cc1cccc(C(=O)N[CH]S(C)(=O)=O)c1 + [H] | 388.8 |
| hydroxymethyl | C#Cc1cccc(C(=O)NCCO)c1 | C#Cc1cccc(C(=O)N[CH]CO)c1 + [H] | 389.6 |
| H | C#Cc1cccc(C(=O)NC)c1 | C#Cc1cccc(C(=O)N[CH2])c1 + [H] | 390.8 |
| methoxy | C#Cc1cccc(C(=O)NCOC)c1 | C#Cc1cccc(C(=O)N[CH]OC)c1 + [H] | 393.9 |
| chloro | C#Cc1cccc(C(=O)NCCl)c1 | C#Cc1cccc(C(=O)N[CH]Cl)c1 + [H] | 394.6 |
| acetoxy | C#Cc1cccc(C(=O)NCOC(C)=O)c1 | C#Cc1cccc(C(=O)N[CH]OC(C)=O)c1 + [H] | 409.0 |
| fluoro | C#Cc1cccc(C(=O)NCF)c1 | C#Cc1cccc(C(=O)N[CH]F)c1 + [H] | 412.1 |

| substituent | molecule | product | bond dissociation enthalpy (kJ/mol) |
| --- | --- | --- | --- |
| dimethylamino | COc1ccc(N(C)C)cc1 | COc1[c]cc(N(C)C)cc1 + [H] | 469.4 |
| aminomethyl | COc1ccc(CN)cc1 | COc1[c]cc(CN)cc1 + [H] | 469.6 |
| hydroxymethyl | COc1ccc(CO)cc1 | COc1[c]cc(CO)cc1 + [H] | 469.9 |
| allyl | C=CCc1ccc(OC)cc1 | C=CCc1c[c]c(OC)cc1 + [H] | 470.4 |
| benzyl | COc1ccc(Cc2ccccc2)cc1 | COc1[c]cc(Cc2ccccc2)cc1 + [H] | 470.5 |
| methoxy | COc1ccc(OC)cc1 | COc1[c]cc(OC)cc1 + [H] | 470.6 |
| H | COc1ccccc1 (anisole) | COc1[c]cccc1 + [H] | 470.7 |
| methoxymethyl | COCc1ccc(OC)cc1 | COCc1c[c]c(OC)cc1 + [H] | 470.9 |
| mercapto | COc1ccc(S)cc1 | COc1[c]cc(S)cc1 + [H] | 471.0 |
| vinyl | C=Cc1ccc(OC)cc1 | C=Cc1c[c]c(OC)cc1 + [H] | 471.1 |
| formyl | COc1ccc(C=O)cc1 | COc1[c]cc(C=O)cc1 + [H] | 471.3 |
| carbamoyl | COc1ccc(C(N)=O)cc1 | COc1[c]cc(C(N)=O)cc1 + [H] | 471.3 |
| 4-cyanophenyl | COc1ccc(-c2ccc(C#N)cc2)cc1 | COc1[c]cc(-c2ccc(C#N)cc2)cc1 + [H] | 471.7 |
| bromo | COc1ccc(Br)cc1 | COc1[c]cc(Br)cc1 + [H] | 471.7 |
| chloro | COc1ccc(Cl)cc1 | COc1[c]cc(Cl)cc1 + [H] | 472.0 |
| methoxycarbonyl | COC(=O)c1ccc(OC)cc1 | COC(=O)c1c[c]c(OC)cc1 + [H] | 472.0 |
| fluoro | COc1ccc(F)cc1 | COc1[c]cc(F)cc1 + [H] | 472.3 |
| methylsulfonyl | COc1ccc(S(C)(=O)=O)cc1 | COc1[c]cc(S(C)(=O)=O)cc1 + [H] | 472.9 |
| nitrooxy | COc1ccc(O[N+](=O)[O-])cc1 | COc1[c]cc(O[N+](=O)[O-])cc1 + [H] | 472.9 |
| nitro | COc1ccc([N+](=O)[O-])cc1 | COc1[c]cc([N+](=O)[O-])cc1 + [H] | 474.0 |

Deprotonation enthalpy

| substituent | molecule | product | deprotonation enthalpy (kJ/mol) |
| --- | --- | --- | --- |
| nitro | CC(C)(C)CNC(=O)c1cccc([N+](=O)[O-])c1 | CC(C)(C)C[N-]C(=O)c1cccc([N+](=O)[O-])c1 | 1431.3 |
| cyano | CC(C)(C)CNC(=O)c1cccc(C#N)c1 | CC(C)(C)C[N-]C(=O)c1cccc(C#N)c1 | 1433.7 |
| formyl | CC(C)(C)CNC(=O)c1cccc(C=O)c1 | CC(C)(C)C[N-]C(=O)c1cccc(C=O)c1 | 1441.3 |
| trifluoromethyl | CC(C)(C)CNC(=O)c1cccc(C(F)(F)F)c1 | CC(C)(C)C[N-]C(=O)c1cccc(C(F)(F)F)c1 | 1442.2 |
| carbamoyl | CC(C)(C)CNC(=O)c1cccc(C(N)=O)c1 | CC(C)(C)C[N-]C(=O)c1cccc(C(N)=O)c1 | 1447.0 |
| chloro | CC(C)(C)CNC(=O)c1cccc(Cl)c1 | CC(C)(C)C[N-]C(=O)c1cccc(Cl)c1 | 1450.3 |
| bromo | CC(C)(C)CNC(=O)c1cccc(Br)c1 | CC(C)(C)C[N-]C(=O)c1cccc(Br)c1 | 1451.3 |
| carboxy | CC(C)(C)CNC(=O)c1cccc(C(=O)O)c1 | CC(C)(C)C[N-]C(=O)c1cccc(C(=O)O)c1 | 1452.8 |
| fluoro | CC(C)(C)CNC(=O)c1cccc(F)c1 | CC(C)(C)C[N-]C(=O)c1cccc(F)c1 | 1454.2 |
| methoxycarbonyl | COC(=O)c1cccc(C(=O)NCC(C)(C)C)c1 | COC(=O)c1cccc(C(=O)[N-]CC(C)(C)C)c1 | 1454.2 |
| acetoxy | CC(=O)Oc1cccc(C(=O)NCC(C)(C)C)c1 | CC(=O)Oc1cccc(C(=O)[N-]CC(C)(C)C)c1 | 1456.3 |
| hydroxymethyl | CC(C)(C)CNC(=O)c1cccc(CO)c1 | CC(C)(C)C[N-]C(=O)c1cccc(CO)c1 | 1458.0 |
| mercapto | CC(C)(C)CNC(=O)c1cccc(S)c1 | CC(C)(C)C[N-]C(=O)c1cccc(S)c1 | 1458.7 |
| ethynyl | C#Cc1cccc(C(=O)NCC(C)(C)C)c1 | C#Cc1cccc(C(=O)[N-]CC(C)(C)C)c1 | 1459.0 |
| methylthio | CSc1cccc(C(=O)NCC(C)(C)C)c1 | CSc1cccc(C(=O)[N-]CC(C)(C)C)c1 | 1463.0 |
| hydroxy | CC(C)(C)CNC(=O)c1cccc(O)c1 | CC(C)(C)C[N-]C(=O)c1cccc(O)c1 | 1463.3 |
| aminomethyl | CC(C)(C)CNC(=O)c1cccc(CN)c1 | CC(C)(C)C[N-]C(=O)c1cccc(CN)c1 | 1463.5 |
| H | CC(C)(C)CNC(=O)c1ccccc1 | CC(C)(C)C[N-]C(=O)c1ccccc1 | 1468.7 |
| cyclopropyl | CC(C)(C)CNC(=O)c1cccc(C2CC2)c1 | CC(C)(C)C[N-]C(=O)c1cccc(C2CC2)c1 | 1471.9 |
| dimethylamino | CN(C)c1cccc(C(=O)NCC(C)(C)C)c1 | CN(C)c1cccc(C(=O)[N-]CC(C)(C)C)c1 | 1477.3 |